A distorted molecule, calculated positions (Å) and forces (eV/Å, ±0.009). Atoms in the order of the SMILES, hydrogens last

C[S@](=O)c1cccc(N)c1:

Energy above the relaxed shape: 0.424 eV

{"atoms": ["C", "S", "O", "C", "C", "C", "C", "C", "N", "C", "H", "H", "H", "H", "H", "H", "H", "H", "H"],
 "positions": [[2.196, -1.039, 1.801], [0.54, -1.639, 1.711], [0.606, -2.832, 0.914], [-0.098, -0.311, 0.637], [-0.474, 0.878, 1.234], [-1.001, 1.851, 0.336], [-1.171, 1.58, -0.976], [-0.862, 0.335, -1.53], [-0.999, 0.087, -2.876], [-0.349, -0.629, -0.668], [2.806, -1.679, 2.405], [2.568, -0.949, 0.82], [2.198, 0.052, 2.224], [-0.343, 1.121, 2.225], [-1.276, 2.812, 0.738], [-1.579, 2.369, -1.627], [-1.086, -0.923, -3.06], [-1.714, 0.613, -3.352], [-0.068, -1.622, -1.042]],
 "forces": [[-0.059, 3.02, 1.357], [-0.733, 2.005, 1.096], [0.047, -2.301, -1.416], [0.02, -0.654, 1.728], [-0.537, 0.798, -3.354], [0.559, -0.498, 2.399], [-0.62, 0.593, -1.963], [0.032, 0.243, 0.753], [-0.154, -1.273, -0.569], [0.425, -0.595, -1.082], [0.178, -0.393, 0.358], [0.543, -0.167, -1.303], [-0.084, -2.031, -0.478], [0.315, 0.204, 2.047], [-0.074, 0.179, -0.044], [0.203, -0.441, 0.255], [0.067, 0.952, -0.095], [0.008, 0.01, 0.072], [-0.138, 0.346, 0.24]]}

Bond to hydrogen, length, relaxed length, force on H away from its neighbour:
C1–H11 1.071 1.087 0.538
C1–H12 1.053 1.088 1.391
C1–H13 1.170 1.088 -2.067
C5–H14 1.029 1.082 2.060
C6–H15 1.077 1.080 0.162
C7–H16 1.101 1.082 -0.542
N9–H17 1.030 1.006 -0.922
N9–H18 1.007 1.005 -0.034
C10–H19 1.098 1.083 -0.430